## Computed electron affinities of radicals (isolated molecules, 298.15 K, ±2 kJ/mol)

radical: anion | electron affinity (kJ/mol)
O=[N+]([O-])C1CCN([S])CC1: O=[N+]([O-])C1CCN([S-])CC1 | 172.3